## Conformers (computed, gas phase, atoms numbered as in the SMILES, hydrogens last, ±0.1 kcal/mol)

### O=C(O)c1cc(Br)ncn1

conformer: shape, relative energy (kcal/mol)
- 1: O1-C2-O3-H11 -180°; O1-C2-C4-C5 0°; hydrogen bond O3-H···N10 2.01 Å, 0.00
- 2: O1-C2-O3-H11 0°; O1-C2-C4-C5 0°, 2.74
- 3: O1-C2-O3-H11 0°; O1-C2-C4-C5 -179°, 3.90

### O=C(O)c1cc(C(=O)Nc2ccccc2)c2ccccc2c1

- 1: O1-C2-O3-H23 0°; O1-C2-C4-C5 -3°; C5-C6-C7-O8 -134°; C6-C7-N9-C10 -179°; C7-N9-C10-C11 8°, 0.00
- 2: O1-C2-O3-H23 0°; O1-C2-C4-C5 180°; C5-C6-C7-O8 -133°; C6-C7-N9-C10 -177°; C7-N9-C10-C11 -172°, 0.36
- 3: O1-C2-O3-H23 0°; O1-C2-C4-C5 180°; C5-C6-C7-O8 -50°; C6-C7-N9-C10 -179°; C7-N9-C10-C11 173°, 1.47
- 4: O1-C2-O3-H23 0°; O1-C2-C4-C5 1°; C5-C6-C7-O8 52°; C6-C7-N9-C10 180°; C7-N9-C10-C11 -174°, 1.60

### O=C(O)c1cc(/C(CCO)=N/O)ccn1

- 1: O1-C2-O3-H16 -180°; O1-C2-C4-C5 -1°; C5-C6-C7-C8 21°; C6-C7-C8-C9 -102°; C7-C8-C9-O10 64°; hydrogen bond O3-H···N15 1.97 Å, 0.00
- 2: O1-C2-O3-H16 180°; O1-C2-C4-C5 1°; C5-C6-C7-C8 -156°; C6-C7-C8-C9 -103°; C7-C8-C9-O10 67°; hydrogen bond O3-H···N15 1.97 Å, 0.04
- 3: O1-C2-O3-H16 -180°; O1-C2-C4-C5 0°; C5-C6-C7-C8 16°; C6-C7-C8-C9 -101°; C7-C8-C9-O10 62°; hydrogen bond O3-H···N15 1.98 Å, 0.75
- 4: O1-C2-O3-H16 180°; O1-C2-C4-C5 1°; C5-C6-C7-C8 10°; C6-C7-C8-C9 -91°; C7-C8-C9-O10 179°; hydrogen bond O3-H···N15 1.98 Å, 0.88
- 5: O1-C2-O3-H16 180°; O1-C2-C4-C5 0°; C5-C6-C7-C8 -160°; C6-C7-C8-C9 -94°; C7-C8-C9-O10 -76°; hydrogen bond O3-H···N15 1.98 Å; hydrogen bond O10-H···O12 2.00 Å, 1.60

### O=C(O)c1cc(/C(CCO)=N\O)ccn1

- 1: O1-C2-O3-H16 180°; O1-C2-C4-C5 1°; C5-C6-C7-C8 -123°; C6-C7-C8-C9 177°; C7-C8-C9-O10 66°; hydrogen bond O3-H···N15 1.98 Å; hydrogen bond O10-H···N11 2.21 Å, 0.00
- 2: O1-C2-O3-H16 -180°; O1-C2-C4-C5 0°; C5-C6-C7-C8 123°; C6-C7-C8-C9 176°; C7-C8-C9-O10 66°; hydrogen bond O3-H···N15 1.98 Å; hydrogen bond O10-H···N11 2.20 Å, 0.29
- 3: O1-C2-O3-H16 180°; O1-C2-C4-C5 0°; C5-C6-C7-C8 -59°; C6-C7-C8-C9 -60°; C7-C8-C9-O10 -53°; hydrogen bond O3-H···N15 1.98 Å, 0.59
- 4: O1-C2-O3-H16 -180°; O1-C2-C4-C5 0°; C5-C6-C7-C8 54°; C6-C7-C8-C9 54°; C7-C8-C9-O10 56°; hydrogen bond O3-H···N15 1.98 Å, 0.87

### O=C(O)c1cc(/C=N\c2cccc3ccccc23)no1

- 1: O1-C2-O3-H21 0°; O1-C2-C4-C5 -1°; C5-C6-C7-N8 2°; C7-N8-C9-C10 88°, 0.00
- 2: O1-C2-O3-H21 0°; O1-C2-C4-C5 179°; C5-C6-C7-N8 -4°; C7-N8-C9-C10 -88°, 0.15
- 3: O1-C2-O3-H21 0°; O1-C2-C4-C5 -180°; C5-C6-C7-N8 -13°; C7-N8-C9-C10 -77°, 0.18

### O=C(O)c1cc(C/C=N\O)cc(C(F)F)c1

- 1: O1-C2-O3-H17 0°; O1-C2-C4-C5 0°; C5-C6-C7-C8 -106°; C6-C7-C8-N9 -97°; C8-N9-O10-H22 -177°, 0.00
- 2: O1-C2-O3-H17 0°; O1-C2-C4-C5 -179°; C5-C6-C7-C8 106°; C6-C7-C8-N9 97°; C8-N9-O10-H22 177°, 0.25
- 3: O1-C2-O3-H17 0°; O1-C2-C4-C5 -1°; C5-C6-C7-C8 -71°; C6-C7-C8-N9 97°; C8-N9-O10-H22 180°, 0.36
- 4: O1-C2-O3-H17 0°; O1-C2-C4-C5 178°; C5-C6-C7-C8 -70°; C6-C7-C8-N9 98°; C8-N9-O10-H22 178°, 0.40
- 5: O1-C2-O3-H17 0°; O1-C2-C4-C5 -1°; C5-C6-C7-C8 -77°; C6-C7-C8-N9 95°; C8-N9-O10-H22 179°, 0.41